**Effects of one substituent, computed (isolated molecules, 298.15 K, ±0.5 kcal/mol)**

Bond dissociation enthalpy:

substituent: molecule; product; bond dissociation enthalpy (kcal/mol)
nitro: O=C(CO)OC[N+](=O)[O-]; O=[C]CO + [O]C[N+](=O)[O-]; 99.5
methylsulfonyl: CS(=O)(=O)COC(=O)CO; CS(=O)(=O)C[O] + O=[C]CO; 100.1
amino: NCOC(=O)CO; NC[O] + O=[C]CO; 101.0
dimethylamino: CN(C)COC(=O)CO; CN(C)C[O] + O=[C]CO; 101.4
cyclopropyl: O=C(CO)OCC1CC1; O=[C]CO + [O]CC1CC1; 101.6
vinyl: C=CCOC(=O)CO; C=CC[O] + O=[C]CO; 101.7
ethyl: CCCOC(=O)CO; CCC[O] + O=[C]CO; 101.8
H: COC(=O)CO; C[O] + O=[C]CO; 101.8

methyl: Cc1ccc(-c2ccc([N+](=O)[O-])cc2)[nH]1; CC1=CC=C(c2ccc([N+](=O)[O-])cc2)[N]1 + [H]; 86.2
2-hydroxyethyl: O=[N+]([O-])c1ccc(-c2ccc(CCO)[nH]2)cc1; O=[N+]([O-])c1ccc(C2=CC=C(CCO)[N]2)cc1 + [H]; 86.5
chloromethyl: O=[N+]([O-])c1ccc(-c2ccc(CCl)[nH]2)cc1; O=[N+]([O-])c1ccc(C2=CC=C(CCl)[N]2)cc1 + [H]; 87.9
methoxymethyl: COCc1ccc(-c2ccc([N+](=O)[O-])cc2)[nH]1; COCC1=CC=C(c2ccc([N+](=O)[O-])cc2)[N]1 + [H]; 88.3
H: O=[N+]([O-])c1ccc(-c2ccc[nH]2)cc1; O=[N+]([O-])c1ccc(C2=CC=C[N]2)cc1 + [H]; 89.2
cyano: N#Cc1ccc(-c2ccc([N+](=O)[O-])cc2)[nH]1; N#CC1=CC=C(c2ccc([N+](=O)[O-])cc2)[N]1 + [H]; 90.3

Proton affinity:

substituent: molecule; product; proton affinity (kcal/mol)
carboxy: NCCNC(=O)C(N)C(=O)O; NCCNC(=O)C([NH3+])C(=O)O; 220.0
acetoxy: CC(=O)OC(N)C(=O)NCCN; CC(=O)OC([NH3+])C(=O)NCCN; 222.5
ethynyl: C#CC(N)C(=O)NCCN; C#CC([NH3+])C(=O)NCCN; 226.5
ethyl: CCC(N)C(=O)NCCN; CCC([NH3+])C(=O)NCCN; 227.9
4-chlorophenyl: NCCNC(=O)C(N)c1ccc(Cl)cc1; NCCNC(=O)C([NH3+])c1ccc(Cl)cc1; 228.6
dimethylamino: CN(C)C(N)C(=O)NCCN; CN(C)C([NH3+])C(=O)NCCN; 229.1
cyclopropyl: NCCNC(=O)C(N)C1CC1; NCCNC(=O)C([NH3+])C1CC1; 229.3
methoxycarbonyl: COC(=O)C(N)C(=O)NCCN; COC(=O)C([NH3+])C(=O)NCCN; 230.0